**Bond dissociation enthalpies, computed (gas phase, 298.15 K, ±0.03 eV)**

CC(C)C1CC(C(F)(F)F)c2nccnc21

| bond | radicals formed | bond dissociation enthalpy (eV) |
| --- | --- | --- |
| C-C | isopropyl radical (C[CH]C) + FC(F)(F)C1C[CH]c2nccnc21 | 3.292 |
| C-H | CC(C)[C]1CC(C(F)(F)F)c2nccnc21 + hydrogen atom ([H]) | 3.668 |
| C-C | CC(C)C1C[CH]c2nccnc21 + F[C](F)F | 3.724 |
| C-C | methyl radical ([CH3]) + C[CH]C1CC(C(F)(F)F)c2nccnc21 | 3.849 |
| C-H | CC(C)C1C[C](C(F)(F)F)c2nccnc21 + hydrogen atom ([H]) | 3.874 |
| C-H | C[C](C)C1CC(C(F)(F)F)c2nccnc21 + hydrogen atom ([H]) | 4.193 |
| C-H | CC(C)C1[CH]C(C(F)(F)F)c2nccnc21 + hydrogen atom ([H]) | 4.248 |
| C-H | [CH2]C(C)C1CC(C(F)(F)F)c2nccnc21 + hydrogen atom ([H]) | 4.414 |
| C-H | CC(C)C1CC(C(F)(F)F)c2nc[c]nc21 + hydrogen atom ([H]) | 4.690 |
| C-H | CC(C)C1CC(C(F)(F)F)c2n[c]cnc21 + hydrogen atom ([H]) | 4.703 |
| C-F | CC(C)C1CC([C](F)F)c2nccnc21 + fluorine atom ([F]) | 5.518 |

CC(C)C1CC(CCc2nccc3cnncc23)C1C

| bond | radicals formed | bond dissociation enthalpy (eV) |
| --- | --- | --- |
| C-C | [CH2]C1CC(C(C)C)C1C + [CH2]c1nccc2cnncc12 | 3.376 |
| C-H | CC(C)C1CC(C[CH]c2nccc3cnncc23)C1C + hydrogen atom ([H]) | 3.820 |
| C-C | methyl radical ([CH3]) + C[CH]C1CC(CCc2nccc3cnncc23)C1C | 3.830 |
| C-C | isopropyl radical (C[CH]C) + CC1[CH]CC1CCc1nccc2cnncc12 | 3.915 |
| C-C | CC(C)C1[CH]C(CCc2nccc3cnncc23)C1 + methyl radical ([CH3]) | 3.987 |
| C-C | CC(C)C1C[CH]C1C + [CH2]Cc1nccc2cnncc12 | 3.995 |
| C-H | C[C](C)C1CC(CCc2nccc3cnncc23)C1C + hydrogen atom ([H]) | 4.227 |
| C-H | CC(C)C1CC([CH]Cc2nccc3cnncc23)C1C + hydrogen atom ([H]) | 4.231 |
| C-H | CC(C)C1C[C](CCc2nccc3cnncc23)C1C + hydrogen atom ([H]) | 4.307 |
| C-H | C[C]1C(CCc2nccc3cnncc23)CC1C(C)C + hydrogen atom ([H]) | 4.316 |
| C-H | CC(C)[C]1CC(CCc2nccc3cnncc23)C1C + hydrogen atom ([H]) | 4.326 |
| C-H | [CH2]C1C(CCc2nccc3cnncc23)CC1C(C)C + hydrogen atom ([H]) | 4.338 |
| C-C | [CH2]CC1CC(C(C)C)C1C + [c]1nccc2cnncc12 | 4.352 |
| C-H | CC(C)C1[CH]C(CCc2nccc3cnncc23)C1C + hydrogen atom ([H]) | 4.384 |
| C-H | [CH2]C(C)C1CC(CCc2nccc3cnncc23)C1C + hydrogen atom ([H]) | 4.434 |
| C-H | CC(C)C1CC(CCc2nccc3cnn[c]c23)C1C + hydrogen atom ([H]) | 4.628 |
| C-H | CC(C)C1CC(CCc2n[c]cc3cnncc23)C1C + hydrogen atom ([H]) | 4.691 |
| C-H | CC(C)C1CC(CCc2nccc3[c]nncc23)C1C + hydrogen atom ([H]) | 4.717 |
| C-H | CC(C)C1CC(CCc2nc[c]c3cnncc23)C1C + hydrogen atom ([H]) | 4.966 |

CC(C)C1CC1C

| bond | radicals formed | bond dissociation enthalpy (eV) |
| --- | --- | --- |
| C-C | methyl radical ([CH3]) + C[CH]C1CC1C | 3.758 |
| C-H | C[C](C)C1CC1C + hydrogen atom ([H]) | 4.153 |
| C-C | isopropyl radical (C[CH]C) + CC1[CH]C1 | 4.218 |
| C-H | [CH2]C1CC1C(C)C + hydrogen atom ([H]) | 4.261 |
| C-C | CC(C)C1[CH]C1 + methyl radical ([CH3]) | 4.278 |
| C-H | [CH2]C(C)C1CC1C + hydrogen atom ([H]) | 4.412 |
| C-H | C[C]1CC1C(C)C + hydrogen atom ([H]) | 4.594 |
| C-H | CC(C)[C]1CC1C + hydrogen atom ([H]) | 4.619 |
| C-H | CC(C)C1[CH]C1C + hydrogen atom ([H]) | 4.723 |